Bond strengths, computed (isolated molecules, 298.15 K, machine-learned potential, ±0.6 kcal/mol)

CC(=O)Oc1cccc(C=CCBr)c1:

bond  radicals formed                                   bond dissociation enthalpy (kcal/mol)
C-C   methyl radical, [CH3] + O=[C]Oc1cccc(C=CCBr)c1    93.4
C-O   acetyl radical, C[C]=O + [O]c1cccc(C=CCBr)c1      77.0
C-O   CC([O])=O + BrCC=Cc1c[c]ccc1                      100.1
C-C   CC(=O)Oc1c[c]ccc1 + [CH]=CCBr                     117.9
C-C   [CH]=Cc1cccc(OC(C)=O)c1 + [CH2]Br                 101.4
C-Br  [CH2]C=Cc1cccc(OC(C)=O)c1 + bromine atom, [Br]    52.2
C-H   [CH2]C(=O)Oc1cccc(C=CCBr)c1 + hydrogen atom, [H]  98.5
C-H   CC(=O)Oc1[c]ccc(C=CCBr)c1 + hydrogen atom, [H]    114.2
C-H   CC(=O)Oc1c[c]cc(C=CCBr)c1 + hydrogen atom, [H]    113.2
C-H   CC(=O)Oc1cc[c]c(C=CCBr)c1 + hydrogen atom, [H]    113.6
C-H   CC(=O)Oc1cccc([C]=CCBr)c1 + hydrogen atom, [H]    104.9
C-H   CC(=O)Oc1cccc(C=[C]CBr)c1 + hydrogen atom, [H]    107.5
C-H   CC(=O)Oc1cccc(C=C[CH]Br)c1 + hydrogen atom, [H]   81.8
C-H   CC(=O)Oc1[c]c(C=CCBr)ccc1 + hydrogen atom, [H]    112.6

CC(C)C(N)NC(=O)c1ccccc1:

bond  radicals formed                                   bond dissociation enthalpy (kcal/mol)
C-C   methyl radical, [CH3] + C[CH]C(N)NC(=O)c1ccccc1   89.0
C-C   isopropyl radical, C[CH]C + N[CH]NC(=O)c1ccccc1   82.3
C-N   CC(C)[CH]NC(=O)c1ccccc1 + amino radical, [NH2]    83.4
C-N   CC(C)[CH]N + [NH]C(=O)c1ccccc1                    92.0
C-N   CC(C)C([NH])N + O=[C]c1ccccc1                     97.4
C-C   CC(C)C(N)N[C]=O + phenyl radical, [c]1ccccc1      100.9
C-H   [CH2]C(C)C(N)NC(=O)c1ccccc1 + hydrogen atom, [H]  101.9
C-H   C[C](C)C(N)NC(=O)c1ccccc1 + hydrogen atom, [H]    97.8
C-H   CC(C)[C](N)NC(=O)c1ccccc1 + hydrogen atom, [H]    93.1
N-H   CC(C)C([NH])NC(=O)c1ccccc1 + hydrogen atom, [H]   101.0
N-H   CC(C)C(N)[N]C(=O)c1ccccc1 + hydrogen atom, [H]    105.1
C-H   CC(C)C(N)NC(=O)c1[c]cccc1 + hydrogen atom, [H]    110.6
C-H   CC(C)C(N)NC(=O)c1c[c]ccc1 + hydrogen atom, [H]    112.8
C-H   CC(C)C(N)NC(=O)c1cc[c]cc1 + hydrogen atom, [H]    112.9